Computed bond lengths and angles of C=Cc1cc(SC)on1 (isolated molecules, atoms numbered as in the SMILES, hydrogens last)

bond: length (Å)
- C1=C2: 1.334
- C2-C3: 1.457
- C3:C4: 1.423
- C4:C5: 1.357
- C5-S6: 1.735
- S6-C7: 1.804
- C5:O8: 1.346
- O8:N9: 1.398
- N9:C3: 1.314
- C1-H10: 1.081
- C1-H11: 1.079
- C2-H12: 1.082
- C4-H13: 1.074
- C7-H14: 1.085
- C7-H15: 1.087
- C7-H16: 1.086

angle: value (degrees)
- C1-C2-C3: 123.8
- C2-C3-C4: 129.6
- C2-C3-N9: 118.7
- C4-C3-N9: 111.7
- C3-C4-C5: 103.6
- C4-C5-S6: 130.8
- C4-C5-O8: 110.4
- S6-C5-O8: 118.8
- C5-S6-C7: 100.1
- C5-O8-N9: 108.6
- O8-N9-C3: 105.8